Relaxed molecules: calculated positions (Å); atoms in the order of the SMILES, hydrogens last

Positions:
N1 5.863 2.598 2.324
C2 4.886 2.083 1.975
C3 3.678 1.446 1.539
C4 3.265 0.253 2.129
C5 2.095 -0.355 1.698
C6 1.320 0.209 0.679
C7 0.101 -0.481 0.261
C8 -0.721 -0.118 -0.739
C9 -1.902 -0.894 -1.064
N10 -2.668 -0.538 -2.023
C11 -3.812 -1.338 -2.280
C12 -4.999 -1.245 -1.436
O13 -4.150 -2.404 -1.397
C14 1.748 1.410 0.100
C15 2.913 2.025 0.522
H16 3.858 -0.191 2.916
H17 1.775 -1.281 2.155
H18 -0.145 -1.379 0.819
H19 -0.542 0.759 -1.348
H20 -2.110 -1.786 -0.470
H21 -3.930 -1.573 -3.330
H22 -5.981 -1.410 -1.860
H23 -4.947 -0.617 -0.556
H24 1.166 1.873 -0.684
H25 3.238 2.952 0.072

Bonds of each atom but hydrogen, with their lengths:
N1: C2 1.158
C2: N1 1.158, C3 1.434
C3: C2 1.434, C4 1.394, C15 1.398
C4: C3 1.394, C5 1.387, H16 1.081
C5: C4 1.387, C6 1.399, H17 1.081
C6: C5 1.399, C7 1.462, C14 1.400
C7: C6 1.462, C8 1.344, H18 1.085
C8: C7 1.344, C9 1.450, H19 1.083
C9: C8 1.450, N10 1.278, H20 1.092
N10: C9 1.278, C11 1.419
C11: N10 1.419, C12 1.459, O13 1.425, H21 1.082
C12: C11 1.459, O13 1.437, H22 1.082, H23 1.082
O13: C11 1.425, C12 1.437
C14: C6 1.400, C15 1.383, H24 1.081
C15: C3 1.398, C14 1.383, H25 1.080

Double bonds: C7=C8, C9=N10
Triple bond: N1#C2
Aromatic bonds: C3:C4, C3:C15, C4:C5, C5:C6, C6:C14, C14:C15

SMILES: N#Cc1ccc(/C=C/C=N/[C@@H]2CO2)cc1


Positions:
C1 -2.485 1.653 -0.391
C2 -1.634 1.061 0.715
C3 -1.876 1.717 2.063
O4 -2.928 2.056 2.542
N5 -0.644 1.838 2.685
C6 0.436 1.474 1.896
O7 1.580 1.453 2.264
C8 -0.113 1.166 0.505
C9 0.523 -0.016 -0.165
C10 0.750 -1.204 0.530
C11 1.289 -2.313 -0.102
C12 1.620 -2.265 -1.459
N13 2.107 -3.399 -2.110
C14 1.395 -1.081 -2.160
C15 0.858 0.027 -1.515
H16 -2.322 1.111 -1.321
H17 -2.231 2.702 -0.551
H18 -3.541 1.596 -0.131
H19 -1.892 0.007 0.851
H20 -0.538 2.179 3.627
H21 0.095 2.063 -0.087
H22 0.518 -1.265 1.587
H23 1.459 -3.224 0.457
H24 2.648 -3.203 -2.936
H25 2.582 -4.050 -1.508
H26 1.645 -1.024 -3.211
H27 0.701 0.939 -2.075

Bonds of each atom but hydrogen, with their lengths:
C1: C2 1.516, H16 1.089, H17 1.091, H18 1.089
C2: C1 1.516, C3 1.519, C8 1.539, H19 1.094
C3: C2 1.519, O4 1.205, N5 1.385
O4: C3 1.205
N5: C3 1.385, C6 1.386, H20 1.007
C6: N5 1.386, O7 1.202, C8 1.527
O7: C6 1.202
C8: C2 1.539, C6 1.527, C9 1.500, H21 1.095
C9: C8 1.500, C10 1.395, C15 1.392
C10: C9 1.395, C11 1.386, H22 1.084
C11: C10 1.386, C12 1.398, H23 1.082
C12: C11 1.398, N13 1.395, C14 1.394
N13: C12 1.395, H24 1.007, H25 1.006
C14: C12 1.394, C15 1.390, H26 1.082
C15: C9 1.392, C14 1.390, H27 1.082

Double bonds: C3=O4, C6=O7
Aromatic bonds: C9:C10, C9:C15, C10:C11, C11:C12, C12:C14, C14:C15

SMILES: C[C@@H]1C(=O)NC(=O)[C@H]1c1ccc(N)cc1